Heats of reaction (computed, isolated molecules, 298.15 K, machine-learned potential, ±0.5 kcal/mol):

reaction	type	heat of reaction (kcal/mol)
C=C(C)C(C)=N + Br ⇌ CC(=N)C(C)CBr	addition of hydrogen bromide to the C=C bond	-13.1
C=C(C)C(C)=N + O ⇌ CC(=N)C(C)(C)O	addition of water to the C=C bond	-12.8
C=C(C)C(C)=N + ClCl ⇌ C=C(CCl)C(C)=N + Cl	chlorination of a saturated carbon	-27.3
C=C(C)C(C)=N + C ⇌ C=C(C)C + CC=N	exchange of groups with methane	9.2
C=C(C)CC(=N)[N+](=O)[O-] + O ⇌ CC(C)(O)CC(=N)[N+](=O)[O-]	addition of water to the C=C bond	-15.1
C=C(C)CC(=N)[N+](=O)[O-] + BrBr ⇌ CC(Br)(CBr)CC(=N)[N+](=O)[O-]	addition of bromine to the C=C bond	-27.4
C=C(C)CC(=N)[N+](=O)[O-] + 3 [H][H] ⇌ C=C(C)CC(=N)N + 2 O	reduction of the nitro group with hydrogen	-117.7
C=C(C)CC(=N)[N+](=O)[O-] + C ⇌ C=C(C)C + CC(=N)[N+](=O)[O-]	exchange of groups with methane	0.9
C=CC(=N)CCl + ClCl ⇌ C=CC(=N)C(Cl)Cl + Cl	chlorination of a saturated carbon	-24.1
C=CC(=N)CCl + C ⇌ C=CC=N + CCCl	exchange of groups with methane	4.7
C=CC(=N)CCl + O ⇌ C=CC(=N)CO + Cl	exchange of chlorine for hydroxyl	2.8
C=CC(=N)CCl + O ⇌ N=C(CCl)CCO	addition of water to the C=C bond	-8.6